Bonds broken and formed, computed (gas phase, 298.15 K, bond dissociation enthalpies in kcal/mol, machine-learned potential, ±0.5 kcal/mol):

N#Cc1ccc(C2CC2C2CO2)cc1 + chlorine (ClCl) → hydrogen chloride (Cl) + N#Cc1ccc(C2CC2C2CO2)c(Cl)c1
Broken: H-C in N#Cc1ccc(C2CC2C2CO2)cc1 113.7, Cl-Cl in chlorine (ClCl) 57.8
Formed: H-Cl in hydrogen chloride (Cl) 103.0, C-Cl in N#Cc1ccc(C2CC2C2CO2)c(Cl)c1 96.8
ΔH = 171.5 - 199.8 = -28.3 kcal/mol

NC(=O)C1CC1C(=O)O + hydrogen chloride (Cl) → NC(=O)C1CC1(Cl)C(=O)O + hydrogen ([H][H])
Broken: C-H in NC(=O)C1CC1C(=O)O 109.3, Cl-H in hydrogen chloride (Cl) 103.0
Formed: C-Cl in NC(=O)C1CC1(Cl)C(=O)O 84.2, H-H in hydrogen ([H][H]) 104.1
ΔH = 212.3 - 188.3 = 24.0 kcal/mol

NC1CC1C(=O)O + hydrogen bromide (Br) → NBr + carboxycyclopropane (O=C(O)C1CC1)
Broken: N-C in NC1CC1C(=O)O 96.7, Br-H in hydrogen bromide (Br) 87.2
Formed: N-Br in NBr 52.1, C-H in carboxycyclopropane (O=C(O)C1CC1) 109.7
ΔH = 183.9 - 161.8 = 22.1 kcal/mol